Conformers of CN[C@@H]1NC[C@H]2CC[C@@H](C)[C@@H]21 (calculated, isolated molecules, atoms numbered as in the SMILES, hydrogens last, from a machine-learned potential, ±0.004 eV):

conformer: shape; energy above the lowest (eV)
1: C1-N2-C3-N4 -153°; 0.000
2: C1-N2-C3-N4 -65°; 0.028
3: C1-N2-C3-N4 -65°; 0.059
4: C1-N2-C3-N4 48°; 0.072
5: C1-N2-C3-N4 -172°; 0.109